Calculated bond strengths (isolated molecules, 298.15 K, machine-learned potential, ±2 kJ/mol)

**CC1CCC(C(C)C)C1**

| bond | radicals formed | bond dissociation enthalpy (kJ/mol) |
| --- | --- | --- |
| C-C | CC1C[CH]CC1 + C[CH]C | 352 |
| C-C | [CH3] + CC(C)C1C[CH]CC1 | 360 |
| C-C | C[CH]C1CCC(C)C1 + [CH3] | 369 |
| C-H | C[C]1CCC(C(C)C)C1 + [H] | 395 |
| C-H | CC1CC[C](C(C)C)C1 + [H] | 399 |
| C-H | CC1[CH]CC(C(C)C)C1 + [H] | 403 |
| C-H | CC1C[CH]C(C(C)C)C1 + [H] | 403 |
| C-H | CC1[CH]C(C(C)C)CC1 + [H] | 405 |
| C-H | C[C](C)C1CCC(C)C1 + [H] | 407 |
| C-H | [CH2]C1CCC(C(C)C)C1 + [H] | 424 |
| C-H | [CH2]C(C)C1CCC(C)C1 + [H] | 425 |

**CC1CCC(C2CC2)C1**

| bond | radicals formed | bond dissociation enthalpy (kJ/mol) |
| --- | --- | --- |
| C-C | [CH3] + [CH]1CCC(C2CC2)C1 | 361 |
| C-H | CC1CC[C](C2CC2)C1 + [H] | 389 |
| C-C | CC1C[CH]CC1 + [CH]1CC1 | 397 |
| C-H | C[C]1CCC(C2CC2)C1 + [H] | 400 |
| C-H | CC1C[CH]C(C2CC2)C1 + [H] | 403 |
| C-H | CC1[CH]CC(C2CC2)C1 + [H] | 403 |
| C-H | CC1[CH]C(C2CC2)CC1 + [H] | 404 |
| C-H | [CH2]C1CCC(C2CC2)C1 + [H] | 425 |
| C-H | CC1CCC([C]2CC2)C1 + [H] | 444 |
| C-H | CC1CCC(C2[CH]C2)C1 + [H] | 455 |

**CC1CCC(CO)C1**

| bond | radicals formed | bond dissociation enthalpy (kJ/mol) |
| --- | --- | --- |
| C-C | CC1C[CH]CC1 + [CH2]O | 348 |
| C-C | [CH3] + OCC1C[CH]CC1 | 362 |
| C-O | [CH2]C1CCC(C)C1 + [OH] | 395 |
| C-H | C[C]1CCC(CO)C1 + [H] | 397 |
| C-H | CC1CCC([CH]O)C1 + [H] | 398 |
| C-H | CC1CC[C](CO)C1 + [H] | 400 |
| C-H | CC1C[CH]C(CO)C1 + [H] | 404 |
| C-H | CC1[CH]CC(CO)C1 + [H] | 405 |
| C-H | CC1[CH]C(CO)CC1 + [H] | 406 |
| C-H | [CH2]C1CCC(CO)C1 + [H] | 425 |
| O-H | CC1CCC(C[O])C1 + [H] | 438 |

**CC1CCC(N(C)C)C1**

| bond | radicals formed | bond dissociation enthalpy (kJ/mol) |
| --- | --- | --- |
| C-N | CC1C[CH]CC1 + C[N]C | 321 |
| C-N | C[N]C1CCC(C)C1 + [CH3] | 326 |
| C-C | [CH3] + CN(C)C1C[CH]CC1 | 361 |
| C-H | CC1CC[C](N(C)C)C1 + [H] | 377 |
| C-H | [CH2]N(C)C1CCC(C)C1 + [H] | 389 |
| C-H | C[C]1CCC(N(C)C)C1 + [H] | 396 |
| C-H | CC1[CH]CC(N(C)C)C1 + [H] | 404 |
| C-H | CC1C[CH]C(N(C)C)C1 + [H] | 408 |
| C-H | CC1[CH]C(N(C)C)CC1 + [H] | 410 |
| C-H | [CH2]C1CCC(N(C)C)C1 + [H] | 424 |

**CCC1CCC(Br)C1**

| bond | radicals formed | bond dissociation enthalpy (kJ/mol) |
| --- | --- | --- |
| C-Br | CCC1C[CH]CC1 + [Br] | 289 |
| C-C | [CH2]C + BrC1C[CH]CC1 | 358 |
| C-C | [CH3] + [CH2]C1CCC(Br)C1 | 376 |
| C-H | CCC1C[CH]C(Br)C1 + [H] | 391 |
| C-H | CCC1[CH]C(Br)CC1 + [H] | 392 |
| C-H | CC[C]1CCC(Br)C1 + [H] | 398 |
| C-H | CCC1CC[C](Br)C1 + [H] | 400 |
| C-H | CCC1[CH]CC(Br)C1 + [H] | 406 |
| C-H | C[CH]C1CCC(Br)C1 + [H] | 414 |
| C-H | [CH2]CC1CCC(Br)C1 + [H] | 425 |

**CCC1CCC(C=O)C1**

| bond | radicals formed | bond dissociation enthalpy (kJ/mol) |
| --- | --- | --- |
| C-C | CCC1C[CH]CC1 + [CH]=O | 338 |
| C-H | CCC1CC[C](C=O)C1 + [H] | 358 |
| C-C | [CH2]C + O=CC1C[CH]CC1 | 360 |
| C-C | [CH3] + [CH2]C1CCC(C=O)C1 | 374 |
| C-H | CCC1CCC([C]=O)C1 + [H] | 374 |
| C-H | CC[C]1CCC(C=O)C1 + [H] | 399 |
| C-H | CCC1C[CH]C(C=O)C1 + [H] | 403 |
| C-H | CCC1[CH]CC(C=O)C1 + [H] | 407 |
| C-H | CCC1[CH]C(C=O)CC1 + [H] | 409 |
| C-H | C[CH]C1CCC(C=O)C1 + [H] | 413 |
| C-H | [CH2]CC1CCC(C=O)C1 + [H] | 424 |

**CCC1CCC(NC(C)=O)C1**

| bond | radicals formed | bond dissociation enthalpy (kJ/mol) |
| --- | --- | --- |
| C-C | [CH2]C + CC(=O)NC1C[CH]CC1 | 355 |
| C-C | CCC1CCC(N[C]=O)C1 + [CH3] | 368 |
| C-C | [CH3] + [CH2]C1CCC(NC(C)=O)C1 | 374 |
| C-H | CCC1CC[C](NC(C)=O)C1 + [H] | 384 |
| C-N | CCC1C[CH]CC1 + CC([NH])=O | 389 |
| C-H | CC[C]1CCC(NC(C)=O)C1 + [H] | 396 |
| C-H | CCC1C[CH]C(NC(C)=O)C1 + [H] | 403 |
| C-H | CCC1[CH]CC(NC(C)=O)C1 + [H] | 404 |
| C-N | CCC1CCC([NH])C1 + C[C]=O | 404 |
| C-H | CCC1[CH]C(NC(C)=O)CC1 + [H] | 405 |
| C-H | [CH2]C(=O)NC1CCC(CC)C1 + [H] | 412 |
| C-H | C[CH]C1CCC(NC(C)=O)C1 + [H] | 413 |
| C-H | [CH2]CC1CCC(NC(C)=O)C1 + [H] | 424 |
| N-H | CCC1CCC([N]C(C)=O)C1 + [H] | 444 |

**CCC1CCC(S(C)(=O)=O)C1**

| bond | radicals formed | bond dissociation enthalpy (kJ/mol) |
| --- | --- | --- |
| C-S | CCC1C[CH]CC1 + C[S](=O)=O | 296 |
| C-S | CCC1CCC([S](=O)=O)C1 + [CH3] | 299 |
| C-C | [CH2]C + CS(=O)(=O)C1C[CH]CC1 | 365 |
| C-C | [CH3] + [CH2]C1CCC(S(C)(=O)=O)C1 | 374 |
| C-H | CCC1C[CH]C(S(C)(=O)=O)C1 + [H] | 403 |
| C-H | CC[C]1CCC(S(C)(=O)=O)C1 + [H] | 403 |
| C-H | CCC1CC[C](S(C)(=O)=O)C1 + [H] | 404 |
| C-H | CCC1[CH]C(S(C)(=O)=O)CC1 + [H] | 408 |
| C-H | CCC1[CH]CC(S(C)(=O)=O)C1 + [H] | 412 |
| C-H | C[CH]C1CCC(S(C)(=O)=O)C1 + [H] | 413 |
| C-H | [CH2]CC1CCC(S(C)(=O)=O)C1 + [H] | 424 |
| C-H | [CH2]S(=O)(=O)C1CCC(CC)C1 + [H] | 437 |